Conformers of CC(=O)O/C=C/[C@@H](C=O)[Si](C)(C)C (calculated, isolated molecules, atoms numbered as in the SMILES, hydrogens last, machine-learned potential, ±0.4 kJ/mol)

conformer	shape	energy above the lowest (kJ/mol)
1	C1-C2-O4-C5 179°; C2-O4-C5-C6 179°; C5-C6-C7-C8 145°; C6-C7-C8-O9 25°; C6-C7-Si10-C11 -171°	0.0
2	C1-C2-O4-C5 -177°; C2-O4-C5-C6 -174°; C5-C6-C7-C8 148°; C6-C7-C8-O9 25°; C6-C7-Si10-C11 -172°	0.1
3	C1-C2-O4-C5 180°; C2-O4-C5-C6 -178°; C5-C6-C7-C8 134°; C6-C7-C8-O9 -154°; C6-C7-Si10-C11 55°	3.4
4	C1-C2-O4-C5 176°; C2-O4-C5-C6 156°; C5-C6-C7-C8 -37°; C6-C7-C8-O9 28°; C6-C7-Si10-C11 -65°	4.4